**Geometry and vibrations (computed, gas phase, Å, at the energy minimum)**

C(=C\[C@@H]1C[C@@H]2CCCCN[C@@H]2O1)/c1ccccn1, C15H20N2O:

Vibrational wavenumbers, cm⁻¹: 20, 26, 46, 92, 98, 126, 135, 214, 251, 261, 282, 290, 326, 339, 366, 407, 414, 436, 518, 538, 559, 580, 620, 630, 654, 726, 752, 756, 780, 803, 855, 856, 870, 883, 903, 905, 911, 922, 982, 983, 998, 1006, 1010, 1012, 1017, 1050, 1059, 1069, 1093, 1113, 1115, 1140, 1156, 1162, 1165, 1190, 1202, 1225, 1229, 1245, 1265, 1273, 1291, 1300, 1309, 1326, 1332, 1335, 1348, 1355, 1377, 1384, 1386, 1398, 1407, 1410, 1429, 1467, 1471, 1485, 1491, 1494, 1503, 1510, 1512, 1614, 1635, 1711, 2961, 2965, 3014, 3020, 3028, 3029, 3047, 3063, 3069, 3071, 3086, 3102, 3126, 3150, 3168, 3175, 3185, 3199, 3213, 3544
Zero-point energy: 207.9 kcal/mol
Entropy at 298.15 K (vibrations below 60 cm^-1 counted as 60): 522.5 J/(mol K)
Rotational constants (GHz): 1.112, 0.159, 0.152

38
C(=C\[C@@H]1C[C@@H]2CCCCN[C@@H]2O1)/c1ccccn1
H -0.337 1.057 0.949
H -1.800 1.762 0.244
H -3.151 -0.099 1.044
H 0.525 0.978 -5.311
N -0.273 -1.601 1.952
H -2.931 -0.210 3.443
C -2.136 -0.042 1.450
H -1.049 1.287 4.468
H -2.210 -2.226 1.382
C 3.794 0.788 -3.410
H -0.657 0.543 -3.282
N 2.661 0.590 -2.742
C -1.121 -0.084 -0.700
H 4.704 0.726 -2.826
H 0.605 -0.619 4.588
H -1.538 -2.403 3.437
C 0.174 0.106 -1.410
H 2.663 1.348 -6.540
H 1.079 -0.023 -0.828
H -1.004 -0.972 5.189
C -1.307 0.829 0.510
C 0.254 0.435 -2.702
C -0.927 0.557 3.667
C 3.857 1.065 -4.773
C -1.503 -1.406 1.196
H -1.948 0.041 -1.405
H 0.235 -2.342 1.489
C -2.243 0.442 2.897
C 1.509 0.659 -3.429
O -1.198 -1.427 -0.180
C -0.540 -1.954 3.346
H 0.171 -2.718 3.660
H -0.155 0.951 3.008
H -2.722 1.423 2.867
C -0.434 -0.751 4.283
C 2.666 1.137 -5.480
H 4.811 1.220 -5.254
C 1.476 0.932 -4.798

CC(=O)NCC(=O)Nc1cccc(O)c1, C10H12N2O3:

Vibrational wavenumbers, cm⁻¹: 29, 42, 57, 69, 95, 103, 157, 217, 231, 245, 288, 329, 361, 369, 438, 446, 455, 463, 525, 535, 603, 627, 634, 666, 698, 746, 774, 795, 816, 869, 881, 886, 969, 982, 984, 1008, 1015, 1048, 1064, 1104, 1120, 1175, 1202, 1208, 1256, 1307, 1309, 1318, 1350, 1370, 1386, 1410, 1470, 1478, 1493, 1496, 1540, 1562, 1609, 1660, 1669, 1719, 1753, 3060, 3076, 3142, 3158, 3158, 3181, 3198, 3216, 3221, 3471, 3664, 3838
Zero-point energy: 135.6 kcal/mol
Entropy at 298.15 K (vibrations below 60 cm^-1 counted as 60): 505.5 J/(mol K)
Rotational constants (GHz): 1.186, 0.311, 0.263

27
CC(=O)NCC(=O)Nc1cccc(O)c1
N 0.216 0.364 0.566
H -2.665 -2.957 1.623
H -0.562 2.470 -3.834
H -0.606 0.930 0.382
N 0.574 2.443 -1.553
H 2.530 -3.622 1.872
H 2.046 -1.529 1.184
H -0.830 -4.556 2.152
C -1.345 -1.357 1.113
H 0.643 2.968 0.445
C 1.019 -1.844 1.283
C -1.634 -2.648 1.529
C 1.400 0.956 0.259
C -1.324 2.561 -3.063
H -2.139 -0.660 0.881
C 1.232 2.383 -0.261
H -1.794 3.539 -3.143
H 1.137 2.463 -2.383
C -0.773 2.413 -1.672
C -0.619 -3.548 1.827
H -2.092 1.807 -3.216
H 2.225 2.810 -0.350
O 2.503 0.449 0.366
C -0.013 -0.955 0.988
C 0.700 -3.133 1.699
O 1.675 -4.038 1.999
O -1.503 2.289 -0.694

C#Cc1ccc2c(SC)c[nH]c2c1, C11H9NS:

Vibrational wavenumbers, cm⁻¹: 52, 67, 109, 126, 154, 189, 217, 234, 339, 388, 397, 429, 438, 474, 496, 536, 610, 621, 625, 643, 660, 723, 757, 769, 803, 828, 836, 876, 952, 972, 975, 992, 1028, 1106, 1149, 1158, 1237, 1259, 1310, 1334, 1352, 1360, 1415, 1472, 1487, 1491, 1531, 1551, 1604, 1670, 2163, 3047, 3142, 3146, 3189, 3199, 3208, 3263, 3463, 3688
Zero-point energy: 104.8 kcal/mol
Entropy at 298.15 K (vibrations below 60 cm^-1 counted as 60): 452.5 J/(mol K)
Rotational constants (GHz): 1.769, 0.397, 0.339

22
C#Cc1ccc2c(SC)c[nH]c2c1
C 1.185 2.663 2.345
H 1.397 2.726 -0.293
C 0.402 -2.155 -3.066
H 2.102 4.166 3.776
H 0.573 -3.069 -2.503
C 0.615 1.717 1.436
C -0.457 -0.098 -0.389
C -1.133 -1.194 -1.027
H 0.451 -2.369 -4.131
H 1.158 -1.415 -2.813
C -1.707 -1.937 -0.028
H 0.440 1.120 -1.927
H -2.302 -2.830 -0.105
N -1.427 -1.368 1.189
C 1.673 3.463 3.107
C 0.818 1.879 0.045
C -0.657 -0.243 0.998
S -1.257 -1.511 -2.740
C 0.290 0.985 -0.864
H -1.745 -1.712 2.075
C -0.131 0.650 1.926
H -0.287 0.534 2.989

O=[N+]([O-])[C@@H]1C[C@@H]2CCSCCC[C@@H]21, C9H15NO2S:

Vibrational wavenumbers, cm⁻¹: 45, 60, 113, 119, 177, 210, 240, 251, 278, 314, 336, 357, 424, 481, 494, 524, 588, 660, 694, 721, 760, 773, 804, 831, 854, 906, 916, 934, 962, 974, 1012, 1023, 1059, 1082, 1089, 1117, 1133, 1148, 1168, 1199, 1228, 1244, 1250, 1254, 1270, 1282, 1300, 1324, 1340, 1345, 1355, 1364, 1405, 1411, 1412, 1424, 1468, 1473, 1481, 1486, 1497, 1505, 1602, 3022, 3025, 3030, 3047, 3049, 3051, 3064, 3072, 3076, 3080, 3101, 3105, 3107, 3133, 3148
Zero-point energy: 149.6 kcal/mol
Entropy at 298.15 K (vibrations below 60 cm^-1 counted as 60): 455.5 J/(mol K)
Rotational constants (GHz): 1.373, 0.452, 0.386

28
O=[N+]([O-])[C@@H]1C[C@@H]2CCSCCC[C@@H]21
H 3.291 -1.196 0.283
S 1.821 -1.402 -1.599
H 1.541 0.357 0.985
H 2.192 -2.566 0.383
H -2.818 -0.964 0.693
C 0.443 1.025 -1.985
C -1.092 -0.358 1.931
H -0.106 0.505 -2.773
C -0.945 -0.270 -0.240
H -1.401 -0.960 2.782
H 2.406 0.855 -1.061
H -0.301 -2.056 0.819
H 0.585 2.051 -2.333
N -2.884 1.095 0.760
C 1.345 -0.712 1.086
C -0.433 1.079 -0.733
H 1.613 -0.968 2.116
C -2.093 -0.164 0.803
O -3.743 1.160 -0.109
H 0.080 1.619 0.067
H -0.726 0.607 2.278
C 2.252 -1.501 0.155
H -1.189 -0.900 -1.092
C 1.824 0.395 -1.861
C -0.131 -0.980 0.893
O -2.604 1.995 1.536
H 2.373 0.561 -2.787
H -1.299 1.692 -0.996

O=[N+]([O-])[C@@H]1C[C@H]2CCSCCC[C@@H]21, C9H15NO2S:

Vibrational wavenumbers, cm⁻¹: 53, 63, 86, 136, 149, 214, 228, 258, 295, 303, 335, 371, 416, 466, 496, 502, 632, 649, 690, 710, 747, 776, 818, 856, 867, 891, 906, 919, 946, 996, 1019, 1035, 1046, 1070, 1095, 1103, 1146, 1148, 1169, 1203, 1232, 1234, 1249, 1271, 1278, 1287, 1299, 1321, 1337, 1343, 1347, 1372, 1397, 1409, 1411, 1418, 1468, 1470, 1473, 1483, 1489, 1497, 1603, 3011, 3030, 3036, 3045, 3046, 3058, 3067, 3070, 3075, 3078, 3095, 3098, 3108, 3149, 3157
Zero-point energy: 149.6 kcal/mol
Entropy at 298.15 K (vibrations below 60 cm^-1 counted as 60): 457.3 J/(mol K)
Rotational constants (GHz): 1.336, 0.473, 0.399

28
O=[N+]([O-])[C@@H]1C[C@H]2CCSCCC[C@@H]21
H 2.874 -1.699 -0.811
C 0.694 -1.124 0.940
C -1.457 1.658 0.893
C -0.478 1.375 -1.499
H 1.659 -1.169 1.450
C 1.919 -1.535 -1.313
C 0.248 0.329 0.813
O -0.850 -0.400 3.799
H -0.076 1.562 2.702
H -1.546 -0.118 -0.358
H -1.388 1.704 -2.011
H 0.435 1.028 -3.415
H 0.863 -2.951 -0.154
C -0.870 0.722 -0.189
N -1.329 -0.072 2.724
H 0.102 2.278 -1.282
H 1.106 0.981 0.653
O -2.314 -0.587 2.212
H -2.530 1.629 1.056
H -1.129 2.688 0.756
C 0.770 -1.886 -0.381
H -0.014 -1.666 1.571
C 0.331 0.512 -2.461
C -0.596 0.972 1.956
H -0.161 -0.440 -2.665
H 1.892 -2.190 -2.185
S 2.024 0.180 -1.890
H -0.179 -1.782 -0.911

CC(=O)[C@@]1(S)OC[C@@H]2CCCC[C@H]21, C10H16O2S:

Vibrational wavenumbers, cm⁻¹: 37, 48, 109, 164, 167, 181, 200, 214, 276, 298, 320, 332, 351, 389, 420, 465, 489, 527, 568, 570, 641, 729, 812, 839, 857, 877, 883, 911, 943, 963, 985, 999, 1027, 1044, 1068, 1081, 1086, 1112, 1135, 1144, 1169, 1188, 1220, 1235, 1251, 1286, 1289, 1322, 1328, 1343, 1365, 1375, 1378, 1387, 1393, 1410, 1417, 1463, 1474, 1489, 1493, 1494, 1506, 1530, 1766, 2700, 2995, 3010, 3020, 3022, 3027, 3030, 3050, 3052, 3075, 3082, 3085, 3100, 3103, 3124, 3168
Zero-point energy: 155.1 kcal/mol
Entropy at 298.15 K (vibrations below 60 cm^-1 counted as 60): 466.8 J/(mol K)
Rotational constants (GHz): 1.055, 0.551, 0.517

29
CC(=O)[C@@]1(S)OC[C@@H]2CCCC[C@H]21
C 0.570 0.329 -0.280
C -1.567 0.428 -1.711
O -1.034 2.000 0.067
H 2.389 -2.566 -0.306
H 2.217 -2.208 2.150
C -0.472 1.212 -0.973
H -0.920 -0.582 0.960
H 1.511 -0.807 -1.863
H -1.484 1.530 2.011
C 1.050 -0.973 -0.889
H 0.456 -0.660 3.034
C 1.462 -1.792 1.482
C -0.618 1.501 1.352
O -1.268 -0.312 -2.622
S 0.228 2.408 -2.165
H -3.230 1.700 -1.325
H 0.649 -2.522 1.432
H 0.162 2.152 1.757
C 2.051 -1.605 0.083
H 2.935 -0.963 0.150
H 0.208 -1.649 -1.047
H 1.441 0.977 -0.127
C -2.985 0.641 -1.267
H 0.423 1.500 -3.131
C 0.915 -0.484 2.059
C -0.079 0.113 1.082
H -3.645 0.055 -1.898
H -3.101 0.353 -0.222
H 1.735 0.225 2.209